**Vibrations, calculated (isolated molecules, harmonic)**

**C[Si](C)(C)[C@H]1CC[C@@H](CN)[C@H](C(F)(F)F)C1, C11H22F3NSi**

Frequencies (harmonic, cm-1): 22, 39, 54, 77, 91, 101, 141, 145, 159, 166, 168, 191, 193, 202, 216, 241, 268, 281, 285, 307, 316, 344, 399, 419, 477, 524, 555, 590, 622, 654, 675, 689, 699, 704, 739, 762, 782, 790, 815, 847, 858, 860, 869, 900, 904, 934, 957, 994, 1023, 1059, 1078, 1097, 1109, 1130, 1143, 1174, 1184, 1202, 1226, 1246, 1282, 1286, 1288, 1295, 1317, 1322, 1327, 1342, 1352, 1374, 1389, 1395, 1402, 1427, 1440, 1459, 1460, 1461, 1471, 1472, 1478, 1489, 1495, 1502, 1524, 1660, 2975, 3008, 3019, 3025, 3026, 3027, 3028, 3028, 3041, 3056, 3070, 3076, 3086, 3106, 3107, 3107, 3109, 3110, 3111, 3112, 3503, 3592
Zero-point energy: 848 kJ/mol
Entropy at 298.15 K (vibrations below 60 cm^-1 counted as 60): 593.0 J/(mol K)
Rotational constants (GHz): 0.586, 0.325, 0.251

**C[Si](C)(C)[C@H]1CC[C@@H](CN)[C@@H](C(F)(F)F)C1, C11H22F3NSi**

Frequencies (harmonic, cm-1): 22, 42, 56, 78, 90, 114, 140, 151, 157, 162, 174, 190, 192, 203, 209, 224, 268, 271, 290, 307, 317, 348, 400, 429, 449, 518, 555, 586, 620, 647, 676, 687, 699, 701, 728, 763, 779, 789, 818, 858, 859, 865, 873, 895, 904, 946, 966, 990, 1015, 1076, 1087, 1096, 1112, 1130, 1135, 1160, 1182, 1204, 1226, 1268, 1286, 1288, 1289, 1295, 1306, 1317, 1324, 1348, 1365, 1368, 1377, 1389, 1403, 1421, 1443, 1459, 1460, 1462, 1471, 1472, 1478, 1486, 1493, 1504, 1528, 1659, 2968, 3017, 3024, 3025, 3026, 3026, 3028, 3032, 3037, 3042, 3071, 3081, 3088, 3106, 3106, 3108, 3108, 3109, 3110, 3112, 3497, 3585
Zero-point energy: 848 kJ/mol
Entropy at 298.15 K (vibrations below 60 cm^-1 counted as 60): 593.3 J/(mol K)
Rotational constants (GHz): 0.648, 0.294, 0.239

**C[Si](C)(C)[C@H]1CC[C@H](CN)[C@@H]2SCN[C@H]21, C11H24N2SSi**

Frequencies (harmonic, cm-1): 46, 54, 79, 116, 122, 129, 159, 162, 175, 177, 189, 208, 211, 225, 248, 254, 281, 291, 304, 341, 387, 420, 440, 507, 533, 567, 611, 653, 676, 680, 696, 699, 710, 754, 771, 780, 826, 850, 861, 865, 874, 875, 899, 915, 942, 953, 980, 999, 1050, 1074, 1083, 1101, 1122, 1149, 1155, 1166, 1193, 1211, 1226, 1259, 1271, 1286, 1288, 1293, 1295, 1299, 1328, 1332, 1356, 1372, 1376, 1384, 1396, 1398, 1425, 1455, 1458, 1461, 1468, 1471, 1477, 1492, 1497, 1500, 1502, 1509, 1652, 2994, 3003, 3004, 3021, 3022, 3026, 3028, 3035, 3043, 3059, 3063, 3071, 3081, 3084, 3101, 3103, 3103, 3106, 3115, 3126, 3145, 3487, 3490, 3581
Zero-point energy: 904 kJ/mol
Entropy at 298.15 K (vibrations below 60 cm^-1 counted as 60): 563.2 J/(mol K)
Rotational constants (GHz): 0.771, 0.353, 0.289

**C[Si](C)(C)[C@H]1CC[C@H](CNc2ncccn2)Nc2nscc21, C15H23N5SSi**

Frequencies (harmonic, cm-1): 18, 19, 33, 42, 49, 68, 74, 120, 142, 147, 154, 164, 174, 177, 196, 206, 217, 232, 248, 259, 273, 310, 341, 380, 392, 411, 449, 474, 482, 526, 529, 532, 564, 578, 625, 630, 651, 654, 679, 697, 705, 713, 756, 763, 783, 790, 796, 810, 818, 825, 833, 849, 862, 862, 865, 880, 883, 921, 963, 989, 999, 1001, 1008, 1030, 1078, 1080, 1089, 1110, 1134, 1163, 1165, 1182, 1207, 1225, 1235, 1265, 1283, 1286, 1289, 1296, 1310, 1324, 1331, 1349, 1370, 1380, 1391, 1402, 1409, 1437, 1454, 1458, 1462, 1464, 1468, 1471, 1473, 1478, 1491, 1494, 1498, 1500, 1574, 1582, 1614, 1642, 3009, 3018, 3025, 3026, 3027, 3034, 3049, 3063, 3079, 3085, 3104, 3106, 3107, 3108, 3113, 3114, 3116, 3170, 3172, 3228, 3230, 3528, 3656
Zero-point energy: 973 kJ/mol
Entropy at 298.15 K (vibrations below 60 cm^-1 counted as 60): 663.6 J/(mol K)
Rotational constants (GHz): 0.455, 0.124, 0.108

**C[Si](C)(C)[C@H]1CC[C@@H](CNc2ncccn2)Nc2nscc21, C15H23N5SSi**

Frequencies (harmonic, cm-1): 17, 29, 40, 50, 58, 72, 107, 140, 153, 157, 158, 170, 178, 184, 194, 208, 217, 232, 238, 266, 289, 321, 355, 365, 372, 409, 457, 466, 481, 503, 527, 531, 582, 617, 618, 647, 661, 672, 680, 697, 700, 704, 755, 764, 766, 784, 796, 803, 807, 818, 828, 846, 858, 864, 870, 876, 880, 924, 961, 989, 999, 1004, 1009, 1012, 1064, 1090, 1106, 1111, 1145, 1158, 1171, 1183, 1218, 1232, 1244, 1272, 1277, 1285, 1289, 1298, 1321, 1322, 1329, 1369, 1371, 1387, 1390, 1402, 1416, 1444, 1450, 1455, 1460, 1466, 1470, 1474, 1475, 1485, 1490, 1494, 1496, 1521, 1574, 1601, 1618, 1643, 2952, 2997, 3010, 3018, 3023, 3023, 3024, 3061, 3063, 3074, 3103, 3104, 3107, 3108, 3108, 3119, 3122, 3171, 3176, 3227, 3232, 3514, 3657
Zero-point energy: 974 kJ/mol
Entropy at 298.15 K (vibrations below 60 cm^-1 counted as 60): 654.6 J/(mol K)
Rotational constants (GHz): 0.325, 0.183, 0.159

**C[Si](C)(C)[C@H]1CC[C@H](Cc2cnccn2)NC1, C13H23N3Si**

Frequencies (harmonic, cm-1): 19, 22, 45, 66, 76, 108, 145, 149, 162, 163, 180, 187, 196, 227, 237, 258, 269, 304, 312, 366, 410, 416, 456, 483, 503, 574, 617, 634, 667, 675, 695, 699, 723, 763, 778, 786, 804, 838, 844, 857, 860, 864, 871, 903, 910, 952, 960, 991, 994, 1017, 1037, 1045, 1079, 1100, 1112, 1130, 1159, 1174, 1187, 1198, 1215, 1231, 1256, 1265, 1286, 1287, 1294, 1296, 1320, 1326, 1337, 1367, 1371, 1379, 1384, 1419, 1438, 1459, 1460, 1462, 1471, 1472, 1474, 1478, 1482, 1491, 1503, 1508, 1513, 1579, 1624, 2885, 2914, 2991, 3006, 3021, 3024, 3025, 3026, 3042, 3064, 3071, 3074, 3095, 3106, 3106, 3108, 3108, 3109, 3111, 3172, 3176, 3195, 3511
Zero-point energy: 907 kJ/mol
Entropy at 298.15 K (vibrations below 60 cm^-1 counted as 60): 585.4 J/(mol K)
Rotational constants (GHz): 1.084, 0.164, 0.154